Heats of reaction (calculated, gas phase, 298.15 K, machine-learned potential, ±0.9 kcal/mol):

reaction                                                                                                                   type                                             reaction enthalpy (kcal/mol)
COC(=O)CNc1cccc([N+](=O)[O-])c1 + nitric acid (O[N+](=O)[O-]) → COC(=O)CNc1cc([N+](=O)[O-])cc([N+](=O)[O-])c1 + water (O)  nitration of the aromatic ring with nitric acid  -28.2
COC(=O)CNc1cccc([N+](=O)[O-])c1 + water (O) → methanol (CO) + O=C(O)CNc1cccc([N+](=O)[O-])c1                               hydrolysis of the C(=O)-O bond                   5.4
COC(=O)CNc1cccc([N+](=O)[O-])c1 + methane (C) → CNc1cccc([N+](=O)[O-])c1 + methyl acetate (COC(C)=O)                       exchange of groups with methane                  3.6
COC(=O)CNc1cccc([N+](=O)[O-])c1 + chlorine (ClCl) → O=C(CNc1cccc([N+](=O)[O-])c1)OCCl + hydrogen chloride (Cl)             chlorination of a saturated carbon               -26.8